Conformers, computed (gas phase, atoms numbered as in the SMILES, hydrogens last, ±0.1 kcal/mol)

NCc1n[nH]c(/C=N/O)n1:

| conformer | shape | energy above the lowest (kcal/mol) |
| --- | --- | --- |
| 1 | H11-N1-C2-C3 61°; N1-C2-C3-N4 -127°; N5-C6-C7-N8 0°; C7-N8-O9-H17 -180° | 0.00 |
| 2 | H11-N1-C2-C3 58°; N1-C2-C3-N4 -3°; N5-C6-C7-N8 0°; C7-N8-O9-H17 180° | 0.29 |
| 3 | H11-N1-C2-C3 -55°; N1-C2-C3-N4 -128°; N5-C6-C7-N8 0°; C7-N8-O9-H17 -180° | 0.92 |
| 4 | H11-N1-C2-C3 166°; N1-C2-C3-N4 -26°; N5-C6-C7-N8 1°; C7-N8-O9-H17 -180° | 1.51 |
| 5 | H11-N1-C2-C3 55°; N1-C2-C3-N4 123°; N5-C6-C7-N8 -179°; C7-N8-O9-H17 180° | 4.37 |

NCc1n[nH]c(/C=N\O)n1:

| conformer | shape | energy above the lowest (kcal/mol) |
| --- | --- | --- |
| 1 | H11-N1-C2-C3 -61°; N1-C2-C3-N4 127°; N5-C6-C7-N8 0°; C7-N8-O9-H17 -180°; hydrogen bond N5-H···O9 2.12 Å | 0.00 |
| 2 | H11-N1-C2-C3 58°; N1-C2-C3-N4 1°; N5-C6-C7-N8 -1°; C7-N8-O9-H17 179°; hydrogen bond N5-H···O9 2.13 Å | 0.28 |
| 3 | H11-N1-C2-C3 -54°; N1-C2-C3-N4 -129°; N5-C6-C7-N8 0°; C7-N8-O9-H17 180°; hydrogen bond N5-H···O9 2.13 Å | 0.90 |
| 4 | H11-N1-C2-C3 -48°; N1-C2-C3-N4 28°; N5-C6-C7-N8 0°; C7-N8-O9-H17 -179°; hydrogen bond N5-H···O9 2.13 Å | 1.44 |
| 5 | H11-N1-C2-C3 59°; N1-C2-C3-N4 -116°; N5-C6-C7-N8 -180°; C7-N8-O9-H17 0°; hydrogen bond O9-H···N10 1.80 Å | 3.36 |

c1cc(COc2ncc3nn[nH]c3n2)ncn1:

| conformer | shape | energy above the lowest (kcal/mol) |
| --- | --- | --- |
| 1 | C2-C3-C4-O5 0°; C3-C4-O5-C6 -180°; C4-O5-C6-N7 -180° | 0.00 |
| 2 | C2-C3-C4-O5 15°; C3-C4-O5-C6 76°; C4-O5-C6-N7 -178° | 0.02 |
| 3 | C2-C3-C4-O5 12°; C3-C4-O5-C6 77°; C4-O5-C6-N7 1° | 0.45 |
| 4 | C2-C3-C4-O5 1°; C3-C4-O5-C6 -179°; C4-O5-C6-N7 0° | 0.47 |